# Isomers, calculated (gas phase, 298.15 K, ±0.2 kcal/mol)

## C6H7NO2

| isomer | ΔH relative to the lowest isomer listed (kcal/mol) |
| --- | --- |
| CC(=O)N/C=C/C=C=O | 0.3 |
| CC(=O)N/C=C\C=C=O | 0.0 |

## C11H22O2

| isomer | ΔH relative to the lowest isomer listed (kcal/mol) |
| --- | --- |
| C[C@@H](O[C@H]1CCCCO1)C(C)(C)C | 0.0 |
| C[C@@H](O[C@@H]1CCCCO1)C(C)(C)C | 0.0 |